Calculated bond strengths (isolated molecules, 298.15 K, ±0.02 eV)

**CCNc1cccc(N(C)C)c1**

bond  radicals formed                                 bond dissociation enthalpy (eV)
C-H   CCNc1[c]ccc(N(C)C)c1 + [H] (hydrogen atom)      4.937
C-H   CCNc1cc[c]c(N(C)C)c1 + [H] (hydrogen atom)      4.867
C-H   CCNc1c[c]cc(N(C)C)c1 + [H] (hydrogen atom)      4.856
C-H   CCNc1[c]c(N(C)C)ccc1 + [H] (hydrogen atom)      4.821
C-H   [CH2]CNc1cccc(N(C)C)c1 + [H] (hydrogen atom)    4.420
C-N   CC[NH] + CN(C)c1c[c]ccc1                        4.334
C-N   CCNc1c[c]ccc1 + C[N]C                           4.075
C-H   C[CH]Nc1cccc(N(C)C)c1 + [H] (hydrogen atom)     3.924
C-H   [CH2]N(C)c1cccc(NCC)c1 + [H] (hydrogen atom)    3.902
N-H   CC[N]c1cccc(N(C)C)c1 + [H] (hydrogen atom)      3.820
C-C   [CH3] (methyl radical) + [CH2]Nc1cccc(N(C)C)c1  3.507
C-N   [CH2]C (ethyl radical) + CN(C)c1cccc([NH])c1    3.146
C-N   CCNc1cccc([N]C)c1 + [CH3] (methyl radical)      3.010

**C=C(CO)COC=CC1CO1**

bond  radicals formed                                 bond dissociation enthalpy (eV)
C-H   [CH]=C(CO)COC=CC1CO1 + [H] (hydrogen atom)      4.848
C-H   C=C(CO)COC=[C]C1CO1 + [H] (hydrogen atom)       4.837
C-C   [CH]=COCC(=C)CO + [CH]1CO1                      4.720
C-H   C=C(CO)CO[C]=CC1CO1 + [H] (hydrogen atom)       4.646
O-H   C=C(C[O])COC=CC1CO1 + [H] (hydrogen atom)       4.606
C-H   C=C(CO)COC=CC1[CH]O1 + [H] (hydrogen atom)      4.509
C-O   C=C(C[O])CO + [CH]=CC1CO1                       4.406
C-C   C=[C]CO + [CH2]OC=CC1CO1                        4.278
C-C   C=[C]COC=CC1CO1 + [CH2]O                        4.229
C-H   C=C(CO)COC=C[C]1CO1 + [H] (hydrogen atom)       4.057
C-H   C=C([CH]OC=CC1CO1)CO + [H] (hydrogen atom)      3.666
C-O   [CH2]C(=C)COC=CC1CO1 + [OH] (hydroxyl radical)  3.555
C-H   C=C([CH]O)COC=CC1CO1 + [H] (hydrogen atom)      3.511
C-O   [CH2]C(=C)CO + [O]C=CC1CO1                      2.180

**COc1cccc(OC[N+](=O)[O-])c1**

bond  radicals formed                                       bond dissociation enthalpy (eV)
C-H   COc1[c]c(OC[N+](=O)[O-])ccc1 + [H] (hydrogen atom)    4.991
C-H   COc1[c]ccc(OC[N+](=O)[O-])c1 + [H] (hydrogen atom)    4.939
C-H   COc1cc[c]c(OC[N+](=O)[O-])c1 + [H] (hydrogen atom)    4.928
C-H   COc1c[c]cc(OC[N+](=O)[O-])c1 + [H] (hydrogen atom)    4.899
C-O   C[O] (methoxy radical) + O=[N+]([O-])COc1c[c]ccc1     4.445
C-O   COc1c[c]ccc1 + [O]C[N+](=O)[O-]                       4.396
C-H   [CH2]Oc1cccc(OC[N+](=O)[O-])c1 + [H] (hydrogen atom)  4.249
C-H   COc1cccc(O[CH][N+](=O)[O-])c1 + [H] (hydrogen atom)   4.089
C-O   [CH3] (methyl radical) + [O]c1cccc(OC[N+](=O)[O-])c1  2.846
C-O   COc1cccc([O])c1 + [CH2][N+](=O)[O-]                   2.794
C-N   [CH2]Oc1cccc(OC)c1 + O=[N+][O-]                       2.504

**CCSc1nnco1**

bond  radicals formed                         bond dissociation enthalpy (eV)
C-H   CCSc1nn[c]o1 + [H] (hydrogen atom)      5.246
C-H   [CH2]CSc1nnco1 + [H] (hydrogen atom)    4.378
C-S   CC[S] + [c]1nnco1                       4.221
C-H   C[CH]Sc1nnco1 + [H] (hydrogen atom)     4.161
C-C   [CH3] (methyl radical) + [CH2]Sc1nnco1  3.722
C-S   [CH2]C (ethyl radical) + [S]c1nnco1     3.122